Electron affinities of radicals, calculated (gas phase, 298.15 K, from a machine-learned potential, ±2 kJ/mol):

radical: anion | electron affinity (kJ/mol)
O=C(O)[CH]CCC(F)(F)F: O=C(O)[CH-]CCC(F)(F)F | 202.7
[CH2]C(=O)Oc1cc(SC)on1: [CH2-]C(=O)Oc1cc(SC)on1 | 241.0
[CH2]S(=O)(=O)c1nncc(Sc2nc(C)sc2O)n1: [CH2-]S(=O)(=O)c1nncc(Sc2nc(C)sc2O)n1 | 298.7
Cc1nc(Sc2cnnc(S(C)(=O)=O)n2)c([O])s1: Cc1nc(Sc2cnnc(S(C)(=O)=O)n2)c([O-])s1 | 317.0
COC1=CC(=O)NC(=O)[N]1: COc1cc(=O)[nH]c(=O)[n-]1 | 328.6
[O]C(=O)CCCC(F)(F)F: O=C([O-])CCCC(F)(F)F | 360.4
COC1=CC(=O)[N]C(=O)N1: COc1cc(=O)[n-]c(=O)[nH]1 | 368.4
[O][SiH2]Cc1ccc([N+](=O)[O-])cc1: O=[N+]([O-])c1ccc(C[SiH2][O-])cc1 | 380.7
COC(=O)c1ncccc1C([O])=O: COC(=O)c1ncccc1C(=O)[O-] | 394.9